Geometry and vibrations of CO[C@]1(C=O)OC[C@@H](C(N)=O)CC[C@@H]1C(=O)O, C10H15NO6 (calculated, isolated molecules, Å, at the energy minimum):

32
CO[C@]1(C=O)OC[C@@H](C(N)=O)CC[C@@H]1C(=O)O C10H15NO6
H -1.3042 -2.3944 1.0966
H -1.8051 -0.3076 -0.1846
C 0.0258 -0.4547 -1.3429
H -1.4004 2.9681 2.9652
H 1.5354 -1.3343 -2.9587
H -1.2111 -3.9594 0.2626
C 0.6964 -1.3635 -0.2848
H 0.7824 0.2705 -1.6577
H -1.7284 2.2266 -0.0140
C -0.3248 -1.2874 -2.5762
C 0.2737 2.7819 1.7664
H -0.1364 2.1924 -0.7478
O 1.3100 3.2887 1.3772
C -0.1903 1.4324 1.2527
H -1.8117 0.5530 -1.6994
H 1.5220 0.5079 2.1810
N -0.5433 3.3878 2.6644
O -1.4493 -1.6017 -2.8559
C 2.1949 -1.5697 -0.5498
O 0.7042 -1.6392 -3.3554
O 0.2394 -2.6734 -0.2671
H 1.7213 0.8132 0.4606
H -0.9258 0.9994 1.9362
O 0.5806 -0.8547 1.0219
C 1.0072 0.4935 1.2222
C -1.1944 0.3182 -0.8340
C -1.1140 -2.8854 0.1447
H -0.3018 4.3067 2.9883
H 2.7047 -2.1018 0.2668
H -1.8096 -2.5396 -0.6176
C -0.8283 1.6189 -0.1251
O 2.7806 -1.1925 -1.5360

Vibrational wavenumbers, cm⁻¹: 19, 52, 69, 91, 105, 146, 154, 162, 173, 188, 207, 216, 233, 236, 254, 285, 324, 344, 364, 408, 432, 473, 490, 506, 552, 583, 639, 646, 682, 704, 740, 760, 794, 859, 872, 918, 930, 959, 991, 1032, 1054, 1064, 1079, 1097, 1121, 1142, 1148, 1164, 1182, 1191, 1216, 1240, 1256, 1260, 1281, 1321, 1341, 1353, 1361, 1383, 1392, 1401, 1404, 1408, 1438, 1476, 1494, 1498, 1511, 1513, 1526, 1628, 1760, 1777, 1831, 3005, 3030, 3037, 3039, 3053, 3053, 3070, 3084, 3113, 3120, 3139, 3162, 3608, 3651, 3752
Zero-point energy: 7.056 eV
Entropy at 298.15 K (vibrations below 60 cm^-1 counted as 60): 548.9 J/(mol K)
Rotational constants (GHz): 0.811, 0.303, 0.290